**Tautomeric equilibria (calculated, gas phase, 298.15 K, ±0.02 eV)**

tautomer A	tautomer B	ΔH (A to B) (eV)	ΔG (A to B) (eV)
CC(=O)CCCCNC(C)=O	C=C(O)CCCCNC(=C)O	1.640	1.671
CC(=O)CCCCNC(C)=O	CC(O)=CCCCN=C(C)O	0.859	0.918
CC(=O)CCCCNC(C)=O	C=C(O)CCCCNC(C)=O	0.535	0.565
CC(=O)CCCCNC(C)=O	C=C(O)NCCCCC(C)=O	1.108	1.208
CC(=O)CCCF	C=C(O)CCCF	0.524	0.555
CC(=O)CCCF	CC(O)=CCCF	0.430	0.473
CC(=O)CCCOP(=O)(O)O	CC(O)=CCCOP(=O)(O)O	0.366	0.402
CC(=O)CCCOP(=O)(O)O	C=C(O)CCCOP(=O)(O)O	0.606	0.621
CC(=O)NCCCC(C)(C)C	CC(O)=NCCCC(C)(C)C	0.567	0.589
CC(=O)NCCCC(C)(C)C	C=C(O)NCCCC(C)(C)C	1.081	1.124
CC(=O)NCCCC(C)C	C=C(O)NCCCC(C)C	1.138	1.156
CC(=O)NCCCC(C)C	CC(O)=NCCCC(C)C	0.571	0.593
CC(=O)NCCCC(F)(F)F	CC(O)=NCCCC(F)(F)F	0.552	0.561
CC(=O)NCCCC(F)(F)F	C=C(O)NCCCC(F)(F)F	1.084	1.117
CC(=O)NCCCC(N)=O	CC(O)=NCCCC(N)=O	0.597	0.617
CC(=O)NCCCC(N)=O	C=C(O)NCCC=C(N)O	2.170	2.173
CC(=O)NCCCC(N)=O	CC(O)=NCCCC(=N)O	1.235	1.219
CC(=O)NCCCC(N)=O	C=C(O)NCCCC(N)=O	1.178	1.221
CC(=O)NCCCC1CC1	CC(O)=NCCCC1CC1	0.562	0.581
CC(=O)NCCCC1CC1	C=C(O)NCCCC1CC1	1.097	1.112
CC(=O)NCCCCCO	C=C(O)NCCCCCO	1.170	1.130
CC(=O)NCCCCCO	CC(O)=NCCCCCO	0.710	0.661
CC(=O)NCCCCN	C=C(O)NCCCCN	1.134	1.103
CC(=O)NCCCCN	CC(O)=NCCCCN	0.603	0.595
CC(=O)NCCCCc1ccccc1	C=C(O)NCCCCc1ccccc1	1.100	1.109
CC(=O)NCCCCc1ccccc1	CC(O)=NCCCCc1ccccc1	0.565	0.595
CC(=O)NCCCF	C=C(O)NCCCF	1.093	1.131
CC(=O)NCCCF	CC(O)=NCCCF	0.563	0.635